Enthalpies of homolysis, calculated (isolated molecules, 298.15 K, machine-learned potential, ±0.019 eV)

C=CCC=C

| bond | radicals formed | enthalpy of homolysis (eV) |
| --- | --- | --- |
| C-C | [CH]=C + [CH2]C=C | 3.713 |
| C-H | [CH]=CCC=C + [H] | 4.822 |
| C-H | C=[C]CC=C + [H] | 4.684 |
| C-H | C=C[CH]C=C + [H] | 3.269 |

C1CC(C2=NNCC2)C1

| bond | radicals formed | enthalpy of homolysis (eV) |
| --- | --- | --- |
| C-C | [CH]1CCC1 + [C]1=NNCC1 | 4.582 |
| C-H | [CH]1CC(C2=NNCC2)C1 + [H] | 4.342 |
| C-H | [CH]1CCC1C1=NNCC1 + [H] | 4.359 |
| C-H | C1C[C](C2=NNCC2)C1 + [H] | 3.618 |
| N-H | C1CC(C2=N[N]CC2)C1 + [H] | 3.718 |
| C-H | [CH]1CC(C2CCC2)=NN1 + [H] | 3.900 |
| C-H | [CH]1CNN=C1C1CCC1 + [H] | 3.579 |